Acidities, computed (gas phase, 298.15 K, machine-learned potential, ±0.5 kcal/mol)

CC(=O)NCON=O:

ion formed: atom | deprotonation enthalpy (kcal/mol)
CC(=O)[N-]CON=O: N | 348.4
[CH2-]C(=O)NCON=O: C | 365.7

CCC(C)(C)N:

CCC(C)(C)[NH-]: N | 393.8

CSC(N)C(=O)OCOC(C)=O:

CS[C-](N)C(=O)OCOC(C)=O: C | 357.3
[CH2-]C(=O)OCOC(=O)C(N)SC: C | 359.7

NCNC(CO)C(=O)O:

NCNC(CO)C(=O)[O-]: O | 333.4
NCNC(C[O-])C(=O)O: O | 353.5
NCN[C-](CO)C(=O)O: C | 359.3

C=CCNC(=O)CNC(C)=O:

C=CCNC(=O)C[N-]C(C)=O: N | 346.4
C=CC[N-]C(=O)CNC(C)=O: N | 347.0
C=CCNC(=O)CNC([CH2-])=O: C | 362.2
C=CCNC(=O)[CH-]NC(C)=O: C | 363.1

CC(C)c1ccc2ccc(C(=O)O)nc2c1:

CC(C)c1ccc2ccc(C(=O)[O-])nc2c1: O | 343.6

CCc1cc(CO)no1:

CCc1cc(C[O-])no1: O | 368.0